**Reaction enthalpies from bond strengths (computed, gas phase, 298.15 K, bond dissociation enthalpies in kcal/mol, from a machine-learned potential, ±0.4 kcal/mol)**

CSCO + CCl → CCSCO + Cl; broken C-H in CSCO 94.8, C-Cl in CCl 83.6; formed C-C in CCSCO 83.4, H-Cl in Cl 103.0; ΔH 178.4 - 186.4 = -8.0 kcal/mol

C[Si](C)(C)CO + C → CO + C[Si](C)(C)C; broken O-C in C[Si](C)(C)CO 87.2, C-H in C 104.7; formed O-C in CO 91.8, C-H in C[Si](C)(C)C 101.4; ΔH 191.9 - 193.2 = -1.3 kcal/mol